Computed isomers (gas phase, 298.15 K)

C10H17FN2O2 (±0.2 kcal/mol)

| isomer | enthalpy above the lowest of these (kcal/mol) |
| --- | --- |
| CC(=O)NC(=O)[C@@H]1CCCN[C@](C)(F)C1 | 0.0 |
| CC(=O)NC(=O)[C@@H]1CCCN[C@@](C)(F)C1 | 1.3 |

C13H14O2 (±0.7 kcal/mol)

| isomer | enthalpy above the lowest of these (kcal/mol) |
| --- | --- |
| CC(C)(C)c1cc2ccc(C=O)cc2o1 | 0.0 |
| C=C/C(O)=C/C(=O)Cc1ccc(C)cc1 | 9.4 |
| O=C(Cc1ccccc1)C(=O)CC1CC1 | 25.5 |
| CC#CCC(=O)OCCc1ccccc1 | 31.0 |
| CC#CCC(=O)C[C@@H](O)c1ccccc1 | 38.0 |
| C=C(C)C(=C=O)Cc1ccc(OC)cc1 | 38.2 |
| C#CC[C@@H](O)C(=O)Cc1ccc(C)cc1 | 39.3 |
| C#CCCO/C=C/c1ccc(OC)cc1 | 71.5 |

C9H14O2S (±0.2 kcal/mol)

| isomer | enthalpy above the lowest of these (kcal/mol) |
| --- | --- |
| C=C[C@@H](OC(C)=O)S/C=C/CC | 0.0 |
| C=C[C@@H](OC(C)=O)S/C=C\CC | 0.2 |

C17H14FN3 (±0.3 kcal/mol)

| isomer | enthalpy above the lowest of these (kcal/mol) |
| --- | --- |
| CCc1cc(F)cc(/N=C/c2cccc3ccncc23)n1 | 0.0 |
| CCc1cc(F)cc(/N=C\c2cccc3ccncc23)n1 | 3.8 |

C8H17BN2O2S (±0.2 kcal/mol)

| isomer | enthalpy above the lowest of these (kcal/mol) |
| --- | --- |
| C=CN1[C@@H](CC)S[C@@](N)(B(O)O)[C@H]1C | 0.0 |
| C=CN1[C@@H](C)[C@@](N)(B(O)O)S[C@@H]1CC | 0.1 |
| C=CN1[C@@H](CC)S[C@](N)(B(O)O)[C@H]1C | 0.8 |
| C=CN1[C@@H](C)[C@](N)(B(O)O)S[C@@H]1CC | 2.4 |

C9H10FNO2 (±0.6 kcal/mol)

| isomer | enthalpy above the lowest of these (kcal/mol) |
| --- | --- |
| COC(=O)c1cccc(NCF)c1 | 0.0 |
| COC(=O)CNc1cccc(F)c1 | 5.3 |
| COCC(=O)Nc1cccc(F)c1 | 8.8 |